**Bond strengths (computed, isolated molecules, 298.15 K, some bonds left out, ±0.6 kcal/mol)**

**O=[N+]([O-])C1CCCCC1S**

bond: radicals formed | bond dissociation enthalpy (kcal/mol)
C-N: O=[N+][O-] + SC1[CH]CCCC1 | 62.3
C-S: O=[N+]([O-])C1[CH]CCCC1 + sulfanyl radical, [SH] | 74.9
S-H: O=[N+]([O-])C1CCCCC1[S] + hydrogen atom, [H] | 88.5
C-H: O=[N+]([O-])C1CCCC[C]1S + hydrogen atom, [H] | 93.4
C-H: O=[N+]([O-])C1C[CH]CCC1S + hydrogen atom, [H] | 99.5
C-H: O=[N+]([O-])C1CC[CH]CC1S + hydrogen atom, [H] | 99.5
C-H: O=[N+]([O-])C1CCC[CH]C1S + hydrogen atom, [H] | 100.1
C-H: O=[N+]([O-])C1[CH]CCCC1S + hydrogen atom, [H] | 100.7

**O=[N+]([O-])C1CCCCC1c1ccccc1**

C-N: O=[N+][O-] + [CH]1CCCCC1c1ccccc1 | 63.3
C-H: O=[N+]([O-])[C]1CCCCC1c1ccccc1 + hydrogen atom, [H] | 96.7
C-H: O=[N+]([O-])C1CCC[CH]C1c1ccccc1 + hydrogen atom, [H] | 99.0
C-H: O=[N+]([O-])C1C[CH]CCC1c1ccccc1 + hydrogen atom, [H] | 99.3
C-H: O=[N+]([O-])C1CC[CH]CC1c1ccccc1 + hydrogen atom, [H] | 99.5
C-H: O=[N+]([O-])C1[CH]CCCC1c1ccccc1 + hydrogen atom, [H] | 101.0
C-C: O=[N+]([O-])C1[CH]CCCC1 + phenyl radical, [c]1ccccc1 | 102.7
C-H: O=[N+]([O-])C1CCCCC1c1c[c]ccc1 + hydrogen atom, [H] | 112.7
C-H: O=[N+]([O-])C1CCCCC1c1cc[c]cc1 + hydrogen atom, [H] | 113.0
C-H: O=[N+]([O-])C1CCCCC1c1[c]cccc1 + hydrogen atom, [H] | 113.2